Reaction enthalpies from bond strengths (calculated, isolated molecules, 298.15 K, bond dissociation enthalpies in kJ/mol, machine-learned potential, ±1.9 kJ/mol)

CSC(C)CCN + water, O -> CC(O)CCN + methanethiol, CS; broken C-S in CSC(C)CCN 301, O-H in water, O 496; formed C-O in CC(O)CCN 412, S-H in methanethiol, CS 360; ΔH 797 - 772 = 25 kJ/mol